Electron affinities of radicals (calculated, isolated molecules, 298.15 K, ±3 kJ/mol):

radical: anion; electron affinity (kJ/mol)
- [NH]C(=O)c1cccc(S(=O)(=O)NCCl)c1: [NH-]C(=O)c1cccc(S(=O)(=O)NCCl)c1; 324.0
- NC(=O)c1cccc(S(=O)(=O)[N]CCl)c1: NC(=O)c1cccc(S(=O)(=O)[N-]CCl)c1; 386.9